Isomers of C12H17NO2 (computed, gas phase, 298.15 K, from a machine-learned potential, ±1 kJ/mol):

{"isomer": "COc1ccc(C/C(O)=C/N(C)C)cc1", "relative_enthalpy_kj_per_mol": 0}
{"isomer": "COc1ccc(C/C(O)=C\\N(C)C)cc1", "relative_enthalpy_kj_per_mol": 20}